**Calculated geometry and vibrations (gas phase, Å, at the energy minimum)**

**N[C@@]1(CCCc2cnoc2)CC[C@@H](F)CN1, C11H18FN3O**

Vibrational wavenumbers, cm⁻¹: 17, 33, 37, 78, 104, 135, 180, 210, 244, 265, 308, 320, 330, 363, 398, 416, 438, 450, 519, 523, 564, 609, 637, 673, 720, 750, 787, 802, 839, 848, 862, 878, 897, 899, 905, 930, 938, 956, 987, 992, 1021, 1026, 1048, 1074, 1087, 1094, 1123, 1142, 1148, 1193, 1203, 1206, 1213, 1248, 1270, 1278, 1298, 1315, 1337, 1349, 1372, 1374, 1379, 1387, 1394, 1404, 1408, 1419, 1473, 1477, 1484, 1492, 1495, 1498, 1508, 1514, 1660, 1660, 3031, 3037, 3040, 3043, 3046, 3049, 3074, 3078, 3084, 3090, 3098, 3100, 3104, 3241, 3268, 3491, 3499, 3578
Zero-point energy: 771 kJ/mol
Entropy at 298.15 K (vibrations below 60 cm^-1 counted as 60): 508.5 J/(mol K)
Rotational constants (GHz): 0.798, 0.338, 0.278

34
C11H18FN3O
C -0.368 -0.845 -2.353
H -0.466 0.756 -0.113
H -2.117 -0.236 -1.223
C 0.005 2.011 2.124
H 2.758 -0.494 -1.367
H 2.017 2.639 1.870
H -2.446 -1.432 -2.464
H 2.112 -1.328 -2.608
C 1.171 2.341 1.249
F -1.292 -3.421 -1.314
C 0.730 -0.569 -1.321
H 1.810 0.298 0.995
H -0.440 -0.002 -3.041
H 0.643 0.242 3.381
H -0.805 -1.092 0.961
H 0.422 1.537 -1.409
N -1.277 0.922 3.657
H 1.110 -2.479 -0.755
C -1.721 -1.131 -1.708
H -0.373 -2.793 0.986
H 0.918 3.202 0.627
H 2.497 1.423 -0.167
H -0.068 -1.718 -2.939
O -2.006 1.957 3.082
N 0.782 -1.635 -0.298
C -0.502 -1.932 0.332
C -0.101 0.965 3.087
C -1.608 -2.219 -0.663
H -2.558 -2.382 -0.152
C -1.224 2.577 2.181
C 0.496 0.776 -0.629
N 1.993 -0.504 -2.031
H -1.675 3.403 1.658
C 1.582 1.160 0.366

**Nc1cc(NO)ccc1/C=N/[C@@H]1C[C@@H]2CO[C@@]2([N+](=O)[O-])C1, C13H16N4O4**

Vibrational wavenumbers, cm⁻¹: 24, 30, 34, 63, 89, 99, 118, 193, 201, 208, 212, 226, 250, 292, 315, 321, 341, 345, 365, 387, 408, 420, 451, 456, 500, 521, 543, 569, 597, 602, 623, 647, 660, 706, 723, 748, 778, 782, 794, 818, 841, 860, 868, 887, 902, 922, 943, 952, 986, 995, 1004, 1010, 1050, 1062, 1081, 1100, 1145, 1153, 1163, 1179, 1195, 1215, 1233, 1239, 1246, 1264, 1286, 1299, 1307, 1320, 1326, 1344, 1369, 1386, 1391, 1405, 1417, 1430, 1468, 1488, 1506, 1508, 1517, 1543, 1600, 1605, 1638, 1672, 1683, 2998, 3000, 3043, 3093, 3096, 3103, 3155, 3168, 3169, 3178, 3194, 3210, 3515, 3529, 3708, 3826
Zero-point energy: 774 kJ/mol
Entropy at 298.15 K (vibrations below 60 cm^-1 counted as 60): 577.4 J/(mol K)
Rotational constants (GHz): 0.908, 0.133, 0.122

37
C13H16N4O4
N -2.534 1.294 1.301
C -3.208 2.177 -0.999
N -0.507 0.060 -0.556
C 4.041 -1.977 0.618
H -2.719 -0.967 0.009
H -1.051 2.438 -0.727
C 1.671 -0.993 -0.497
C 3.129 -1.323 1.420
H 3.329 -1.209 2.475
C 1.933 -0.816 0.883
H 5.969 -2.039 2.819
C -4.234 2.979 -0.160
C 0.455 -0.549 -1.144
C 2.625 -1.662 -1.280
O -4.668 1.677 0.412
O -1.995 2.370 1.511
O -2.507 0.338 2.057
C 3.797 -2.153 -0.755
H -5.048 3.451 -0.699
H -1.585 0.007 -2.364
H -3.701 -0.441 -1.383
C -3.409 1.127 0.035
H 0.157 0.088 1.309
O 5.269 -2.622 2.517
C -1.658 0.423 -1.353
C -2.959 -0.138 -0.647
H 0.387 -0.779 -2.215
H 2.417 -1.796 -2.335
H -1.547 2.366 -2.428
N 5.281 -2.428 1.111
H -3.815 1.811 -1.831
N 1.063 -0.150 1.685
C -1.763 2.007 -1.425
H 4.522 -2.657 -1.378
H 5.513 -3.327 0.711
H -3.833 3.616 0.621
H 1.183 -0.203 2.678

**Nc1cc(NO)ccc1/C=N/[C@@H]1C[C@@H]2CO[C@]2([N+](=O)[O-])C1, C13H16N4O4**

Vibrational wavenumbers, cm⁻¹: 26, 33, 36, 49, 80, 109, 125, 144, 180, 202, 206, 212, 233, 288, 328, 334, 348, 360, 377, 394, 421, 427, 441, 460, 496, 512, 519, 578, 592, 645, 648, 662, 713, 724, 748, 771, 788, 792, 810, 835, 858, 872, 885, 899, 909, 950, 959, 982, 992, 1004, 1009, 1014, 1050, 1053, 1089, 1096, 1112, 1154, 1166, 1181, 1200, 1220, 1231, 1243, 1246, 1270, 1275, 1311, 1314, 1329, 1342, 1353, 1359, 1378, 1385, 1397, 1404, 1419, 1464, 1466, 1484, 1507, 1519, 1544, 1604, 1613, 1637, 1674, 1687, 2996, 2997, 3059, 3070, 3076, 3114, 3132, 3140, 3142, 3169, 3193, 3209, 3480, 3529, 3679, 3826
Zero-point energy: 775 kJ/mol
Entropy at 298.15 K (vibrations below 60 cm^-1 counted as 60): 579.9 J/(mol K)
Rotational constants (GHz): 0.888, 0.126, 0.117

37
C13H16N4O4
H -2.073 -1.090 1.405
H -0.563 -0.397 0.936
N 0.799 0.471 -0.187
C 2.631 0.436 2.201
N -5.175 -0.853 -2.388
H -1.291 1.249 -3.382
C -1.987 -0.433 -0.514
C -3.155 0.308 -2.968
H -3.606 0.583 -3.911
H -3.889 -1.352 -0.098
O 1.536 -0.352 2.587
O 3.008 0.717 4.506
N -1.438 -0.832 0.673
H 3.165 2.310 1.329
C -3.310 -0.794 -0.818
C 2.032 -1.490 1.822
H 2.275 -2.318 2.485
C -1.245 0.314 -1.458
H -6.216 -2.093 -1.428
C 2.135 1.017 -0.073
O -5.980 -1.177 -1.265
H 4.148 0.299 -0.359
N 3.471 0.842 3.392
H 0.531 1.419 -2.003
C 0.111 0.771 -1.223
C 3.232 -0.671 1.321
H 4.209 -1.043 1.612
C -3.881 -0.434 -2.023
O 4.581 1.282 3.117
H 1.420 2.154 1.669
C -1.861 0.668 -2.667
H 2.333 1.754 -0.861
H -5.664 -0.113 -2.874
H 2.920 -0.877 -0.841
H 1.315 -1.789 1.061
C 2.311 1.633 1.325
C 3.175 -0.120 -0.100

**Nc1cc(NO)ccc1/C=N/[C@@H]1C[C@H]2CO[C@]2([N+](=O)[O-])C1, C13H16N4O4**

Vibrational wavenumbers, cm⁻¹: 23, 33, 35, 57, 84, 105, 120, 162, 198, 208, 226, 234, 277, 296, 329, 330, 348, 369, 378, 402, 411, 427, 454, 461, 489, 513, 521, 572, 592, 612, 634, 647, 667, 721, 724, 735, 749, 781, 795, 823, 845, 856, 867, 896, 907, 917, 950, 958, 973, 1001, 1005, 1023, 1051, 1064, 1086, 1112, 1137, 1155, 1166, 1178, 1195, 1214, 1231, 1232, 1248, 1270, 1286, 1309, 1312, 1318, 1325, 1340, 1345, 1379, 1385, 1404, 1416, 1434, 1467, 1484, 1506, 1508, 1520, 1544, 1605, 1606, 1644, 1669, 1681, 3011, 3044, 3047, 3088, 3094, 3101, 3147, 3164, 3170, 3174, 3194, 3210, 3496, 3529, 3702, 3824
Zero-point energy: 775 kJ/mol
Entropy at 298.15 K (vibrations below 60 cm^-1 counted as 60): 577.0 J/(mol K)
Rotational constants (GHz): 1.066, 0.109, 0.102

37
C13H16N4O4
C 1.678 -1.412 -2.670
C 0.430 0.455 1.039
C 1.732 -0.817 -0.417
H -5.758 3.103 2.771
O 4.071 -2.417 -0.752
H 0.595 -1.337 -2.550
C 2.248 -0.298 -1.820
H 1.836 0.686 -2.022
C -0.725 1.164 1.553
H 1.051 -2.271 -4.661
H 0.297 1.615 3.378
H -3.672 3.897 3.916
C 1.447 -2.373 -0.534
H 3.335 -0.249 -1.833
H -2.979 0.760 -0.824
H 2.492 -0.642 0.347
H 1.299 0.443 1.709
C -1.938 1.306 0.842
C -3.015 1.973 1.446
C 2.006 -2.660 -1.908
H -3.940 2.095 0.904
N -2.060 0.836 -0.432
H -1.602 2.788 4.427
O 1.586 -3.468 -2.983
C -1.688 2.380 3.430
N 0.489 -0.142 -0.094
H 1.895 -2.928 0.284
N 3.543 -2.870 -1.759
O -4.970 3.574 2.490
H 0.371 -2.535 -0.551
H -1.323 0.232 -0.767
O 4.134 -3.444 -2.654
C 1.827 -2.333 -3.905
H 2.817 -2.421 -4.341
N -3.980 3.093 3.385
C -2.893 2.496 2.719
C -0.636 1.719 2.839

**CS(=O)(=O)CC(=O)[C@@H](O)C=O, C5H8O5S**

Vibrational wavenumbers, cm⁻¹: 33, 70, 73, 143, 148, 202, 208, 241, 272, 332, 340, 373, 450, 479, 492, 525, 542, 605, 704, 745, 792, 829, 892, 922, 980, 991, 1014, 1102, 1178, 1190, 1214, 1229, 1295, 1334, 1357, 1375, 1382, 1418, 1441, 1460, 1467, 1756, 1787, 3001, 3026, 3062, 3094, 3170, 3171, 3179, 3681
Zero-point energy: 363 kJ/mol
Entropy at 298.15 K (vibrations below 60 cm^-1 counted as 60): 447.2 J/(mol K)
Rotational constants (GHz): 1.573, 0.722, 0.658

19
C5H8O5S
C -0.785 0.207 0.822
H 0.425 1.981 0.994
O -1.880 -1.985 -1.681
O -0.532 -0.288 1.897
C 2.516 0.076 0.794
H -0.440 1.831 -0.575
H 3.326 -0.502 0.355
C -1.604 -1.708 -0.544
H -1.137 -2.415 0.153
O 0.987 -0.672 -1.171
H 2.899 0.977 1.262
H 1.944 -0.527 1.494
O -2.339 0.520 -1.029
H -2.374 -0.032 -1.825
C 0.071 1.299 0.224
H -2.761 -0.485 0.726
O 2.155 1.519 -1.340
S 1.481 0.531 -0.558
C -1.950 -0.326 0.003

**CC(=O)N(CO)C(=O)O, C4H7NO4**

Vibrational wavenumbers, cm⁻¹: 71, 96, 123, 158, 220, 305, 402, 422, 459, 495, 516, 592, 610, 685, 788, 806, 902, 939, 1009, 1068, 1092, 1114, 1184, 1250, 1292, 1388, 1416, 1436, 1453, 1481, 1498, 1517, 1529, 1715, 1837, 3060, 3109, 3137, 3179, 3188, 3250, 3798
Zero-point energy: 327 kJ/mol
Entropy at 298.15 K (vibrations below 60 cm^-1 counted as 60): 386.8 J/(mol K)
Rotational constants (GHz): 2.007, 1.755, 0.997

16
C4H7NO4
H 1.445 0.544 -1.628
O 1.532 -1.381 0.844
H -2.128 0.398 -0.468
C -1.080 0.632 -0.636
H 0.571 -1.226 2.135
H -1.257 2.290 0.287
C 1.450 -0.511 -1.361
O -0.210 -0.794 2.565
H -0.795 0.328 -1.635
O -1.779 0.626 1.879
H 0.858 -1.056 -2.095
C -0.829 -0.078 1.656
H 2.464 -0.895 -1.368
N -0.314 -0.154 0.329
C 0.905 -0.723 0.022
O -0.834 2.000 -0.527